## Conformers of C#Cc1ccnnc1/N=C\[C@H]1CN[C@@H]2C[C@H](NO)C[C@H]2C1 (computed, gas phase, atoms numbered as in the SMILES, hydrogens last, ±0.1 kcal/mol)

{"conformer": "1", "shape": "N7-C8-N9-C10 61°; N9-C10-C11-C12 129°; C15-C16-N17-O18 167°; C16-N17-O18-H35 126°; C10 on C11 equatorial; C15 on C14 equatorial; C19 on C20 equatorial", "delta_e_kcal_per_mol": 0.00}
{"conformer": "2", "shape": "N7-C8-N9-C10 61°; N9-C10-C11-C12 132°; C15-C16-N17-O18 52°; C16-N17-O18-H35 125°; C10 on C11 equatorial; C15 on C14 equatorial; C19 on C20 equatorial", "delta_e_kcal_per_mol": 0.78}
{"conformer": "3", "shape": "N7-C8-N9-C10 62°; N9-C10-C11-C12 126°; C15-C16-N17-O18 -73°; C16-N17-O18-H35 128°; C10 on C11 equatorial; C15 on C14 equatorial; C19 on C20 equatorial", "delta_e_kcal_per_mol": 0.91}
{"conformer": "4", "shape": "N7-C8-N9-C10 -65°; N9-C10-C11-C12 104°; C15-C16-N17-O18 -54°; C16-N17-O18-H35 -127°; C10 on C11 equatorial; C15 on C14 equatorial; C19 on C20 equatorial", "delta_e_kcal_per_mol": 0.99}
{"conformer": "5", "shape": "N7-C8-N9-C10 59°; N9-C10-C11-C12 129°; C15-C16-N17-O18 51°; C16-N17-O18-H35 124°; C10 on C11 equatorial; C15 on C14 equatorial; C19 on C20 equatorial", "delta_e_kcal_per_mol": 1.32}